# Conformers, calculated (gas phase, atoms numbered as in the SMILES, hydrogens last, machine-learned potential, ±0.1 kcal/mol)

## CC#CNC(N)=S

conformer,shape,ΔE (kcal/mol)
1,C3-N4-C5-N6 1°; N4-C5-N6-H12 -179°,0.00
2,C3-N4-C5-N6 -179°; N4-C5-N6-H12 -29°,5.58

## CC(=O)CNC(=S)NC(=O)O

conformer,shape,ΔE (kcal/mol)
1,C1-C2-C4-N5 180°; C2-C4-N5-C6 -180°; C4-N5-C6-S7 0°; N5-C6-N8-C9 0°; C6-N8-C9-O10 0°; hydrogen bond N5-H···O10 1.93 Å,0.00
2,C1-C2-C4-N5 -159°; C2-C4-N5-C6 73°; C4-N5-C6-S7 6°; N5-C6-N8-C9 3°; C6-N8-C9-O10 -2°; hydrogen bond N5-H···O10 1.89 Å,0.94
3,C1-C2-C4-N5 -4°; C2-C4-N5-C6 86°; C4-N5-C6-S7 -1°; N5-C6-N8-C9 0°; C6-N8-C9-O10 0°; hydrogen bond N5-H···O10 1.88 Å,1.58
4,C1-C2-C4-N5 -180°; C2-C4-N5-C6 -180°; C4-N5-C6-S7 0°; N5-C6-N8-C9 0°; C6-N8-C9-O10 -180°,3.56
5,C1-C2-C4-N5 180°; C2-C4-N5-C6 -180°; C4-N5-C6-S7 0°; N5-C6-N8-C9 -180°; C6-N8-C9-O10 180°,3.72

## CC(=O)CNC(=S)NC(C)(C)C

conformer,shape,ΔE (kcal/mol)
1,C1-C2-C4-N5 -176°; C2-C4-N5-C6 179°; C4-N5-C6-S7 0°; N5-C6-N8-C9 2°; C6-N8-C9-C10 178°,0.00
2,C1-C2-C4-N5 177°; C2-C4-N5-C6 174°; C4-N5-C6-S7 3°; N5-C6-N8-C9 -8°; C6-N8-C9-C10 -59°,0.03
3,C1-C2-C4-N5 -178°; C2-C4-N5-C6 -178°; C4-N5-C6-S7 -1°; N5-C6-N8-C9 177°; C6-N8-C9-C10 64°,0.75
4,C1-C2-C4-N5 -158°; C2-C4-N5-C6 78°; C4-N5-C6-S7 16°; N5-C6-N8-C9 13°; C6-N8-C9-C10 -65°,1.94
5,C1-C2-C4-N5 -156°; C2-C4-N5-C6 73°; C4-N5-C6-S7 13°; N5-C6-N8-C9 179°; C6-N8-C9-C10 -61°,2.15

## CC(=O)CNC(=S)NC(C)=O

conformer,shape,ΔE (kcal/mol)
1,C1-C2-C4-N5 179°; C2-C4-N5-C6 -179°; C4-N5-C6-S7 0°; N5-C6-N8-C9 0°; C6-N8-C9-C10 178°; hydrogen bond N5-H···O11 1.90 Å,0.00
2,C1-C2-C4-N5 158°; C2-C4-N5-C6 -72°; C4-N5-C6-S7 -6°; N5-C6-N8-C9 -3°; C6-N8-C9-C10 -175°; hydrogen bond N5-H···O11 1.85 Å,0.59
3,C1-C2-C4-N5 -3°; C2-C4-N5-C6 85°; C4-N5-C6-S7 -1°; N5-C6-N8-C9 1°; C6-N8-C9-C10 177°; hydrogen bond N5-H···O11 1.84 Å,1.13
4,C1-C2-C4-N5 21°; C2-C4-N5-C6 -94°; C4-N5-C6-S7 1°; N5-C6-N8-C9 -2°; C6-N8-C9-C10 -177°; hydrogen bond N5-H···O11 1.83 Å,1.19

## CC(=O)CNC(=S)NCC(C)=O

conformer,shape,ΔE (kcal/mol)
1,C1-C2-C4-N5 -179°; C2-C4-N5-C6 180°; C4-N5-C6-S7 0°; N5-C6-N8-C9 179°; C6-N8-C9-C10 -179°,0.00
2,C1-C2-C4-N5 -180°; C2-C4-N5-C6 -179°; C4-N5-C6-S7 -1°; N5-C6-N8-C9 166°; C6-N8-C9-C10 -77°,1.50
3,C1-C2-C4-N5 180°; C2-C4-N5-C6 -178°; C4-N5-C6-S7 -1°; N5-C6-N8-C9 0°; C6-N8-C9-C10 -180°,2.02
4,C1-C2-C4-N5 -178°; C2-C4-N5-C6 -172°; C4-N5-C6-S7 -4°; N5-C6-N8-C9 15°; C6-N8-C9-C10 61°,3.25
5,C1-C2-C4-N5 -178°; C2-C4-N5-C6 175°; C4-N5-C6-S7 -179°; N5-C6-N8-C9 166°; C6-N8-C9-C10 -81°,4.00

## CC(=O)CNC(=S)NCF

conformer,shape,ΔE (kcal/mol)
1,C1-C2-C4-N5 177°; C2-C4-N5-C6 175°; C4-N5-C6-S7 0°; N5-C6-N8-C9 -6°; C6-N8-C9-F10 75°,0.00
2,C1-C2-C4-N5 -178°; C2-C4-N5-C6 -177°; C4-N5-C6-S7 -1°; N5-C6-N8-C9 168°; C6-N8-C9-F10 -85°,0.48
3,C1-C2-C4-N5 -157°; C2-C4-N5-C6 75°; C4-N5-C6-S7 6°; N5-C6-N8-C9 -11°; C6-N8-C9-F10 75°,1.58
4,C1-C2-C4-N5 -167°; C2-C4-N5-C6 79°; C4-N5-C6-S7 20°; N5-C6-N8-C9 28°; C6-N8-C9-F10 -83°,1.81
5,C1-C2-C4-N5 -158°; C2-C4-N5-C6 74°; C4-N5-C6-S7 10°; N5-C6-N8-C9 -171°; C6-N8-C9-F10 84°,2.49